**Calculated dissociation curves (gas phase, molecules kept rigid in the shapes that they have in contact, zero with the same shapes far apart, ±0.4 kJ/mol)**

CCCC(=O)S and F, O···H:

distance (Å)	interaction energy (kJ/mol)
1.26	-4
1.46	-38
1.66	-45
1.86	-42
2.06	-35
2.36	-25
2.66	-17
3.16	-9
3.66	-5
4.66	-2
5.66	-1
7.66	0

N#CCF and c1ccoc1, C···C:

distance (Å)	interaction energy (kJ/mol)
2.91	-8
3.11	-17
3.31	-18
3.51	-17
3.71	-15
4.01	-12
4.31	-9
4.81	-6
5.31	-4
6.31	-2
7.31	-1
9.31	0

S=CCC1CC1 and F, S···H:

distance (Å)	interaction energy (kJ/mol)
1.79	-10
1.99	-28
2.19	-31
2.39	-30
2.59	-26
2.89	-19
3.19	-14
3.69	-8
4.19	-5
5.19	-2
6.19	-1
8.19	0

[C-]#[N+]CC(=O)O and COC=O, C···O:

distance (Å)	interaction energy (kJ/mol)
2.54	-19
2.74	-29
2.94	-31
3.14	-30
3.34	-27
3.64	-22
3.94	-17
4.44	-12
4.94	-8
5.94	-4
6.94	-2
8.94	-1

F[C@@H]1CCN=N1 and CO, C···O:

distance (Å)	interaction energy (kJ/mol)
2.78	-15
2.98	-25
3.18	-27
3.38	-26
3.58	-23
3.88	-18
4.18	-14
4.68	-9
5.18	-5
6.18	-2
7.18	-1
9.18	0

C=CNC(N)=S and CC(N)=O, S···H:

distance (Å)	interaction energy (kJ/mol)
1.98	-30
2.18	-62
2.38	-69
2.58	-65
2.78	-57
3.08	-45
3.38	-34
3.88	-22
4.38	-14
5.38	-7
6.38	-4
8.38	-2